**Bonds broken and formed (computed, isolated molecules, 298.15 K, bond dissociation enthalpies in kJ/mol, ±2 kJ/mol)**

C=C(C)C(O)C=COc1ccccc1 + BrBr -> OC(Br)C=COc1ccccc1 + C=C(C)Br: ΔH -31.0 kJ/mol
  broken: C-C in C=C(C)C(O)C=COc1ccccc1 322.9, Br-Br in BrBr 192.5
  formed: C-Br in OC(Br)C=COc1ccccc1 215.8, C-Br in C=C(C)Br 330.6

COC(=O)OC[N+](=O)[O-] + CCl -> C + COC(=O)OC(Cl)[N+](=O)[O-]: ΔH 6.7 kJ/mol
  broken: H-C in COC(=O)OC[N+](=O)[O-] 419.5, C-Cl in CCl 349.7
  formed: H-C in C 438.0, C-Cl in COC(=O)OC(Cl)[N+](=O)[O-] 324.5